Computed bonds broken and formed (gas phase, 298.15 K, bond dissociation enthalpies in kJ/mol, ±2 kJ/mol)

CC(=O)OC(O)C(=O)OCS + [H][H] -> CC=O + O=C(OCS)C(O)O
Broken: C-O in CC(=O)OC(O)C(=O)OCS 412, H-H in [H][H] 435
Formed: C-H in CC=O 373, O-H in O=C(OCS)C(O)O 448
ΔH = 847 - 821 = 26 kJ/mol